Calculated enthalpies of homolysis of CSCCCN(C)C (gas phase, 298.15 K, machine-learned potential, ±0.02 eV):

bond	radicals formed	enthalpy of homolysis (eV)
C-S	[CH3] (methyl radical) + CN(C)CCC[S]	3.050
C-S	C[S] + [CH2]CCN(C)C	3.172
C-C	[CH2]SC + [CH2]CN(C)C	3.543
C-C	[CH2]CSC + [CH2]N(C)C	3.487
C-N	[CH2]CCSC + C[N]C	3.454
C-N	C[N]CCCSC + [CH3] (methyl radical)	3.386
C-H	[CH2]SCCCN(C)C + [H] (hydrogen atom)	4.022
C-H	CS[CH]CCN(C)C + [H] (hydrogen atom)	4.028
C-H	CSC[CH]CN(C)C + [H] (hydrogen atom)	4.220
C-H	CSCC[CH]N(C)C + [H] (hydrogen atom)	3.990
C-H	[CH2]N(C)CCCSC + [H] (hydrogen atom)	4.009